Heats of reaction, calculated (gas phase, 298.15 K, machine-learned potential, ±0.03 eV)

reaction                                                                         type                                                   ΔH (eV)
O=CN1CCOC(S)C1 + OO (hydrogen peroxide) -> O=C(O)N1CCOC(S)C1 + O (water)         oxidation of the C(=O)-H group with hydrogen peroxide  -3.561
O=CN1CCOC(S)C1 + ClCl (chlorine) -> O=CN1CC(S)OCC1Cl + Cl (hydrogen chloride)    chlorination of a saturated carbon                     -1.293
O=CN1CCOC(S)C1 + ClCl (chlorine) -> O=CN1CC(S)OC(Cl)C1 + Cl (hydrogen chloride)  chlorination of a saturated carbon                     -1.361